Computed heats of reaction (gas phase, 298.15 K, ±3 kJ/mol)

reaction	type	heat of reaction (kJ/mol)
CCCCCc1cccc([N+](=O)[O-])c1 -> O=[N+]([O-])c1cccc(CCC2CC2)c1 + hydrogen ([H][H])	reverse of the opening of the three-membered ring with hydrogen	150
O=[N+]([O-])c1cccc(CC(Cl)C2CC2)c1 + hydrogen chloride (Cl) -> O=[N+]([O-])c1cccc(CCC2CC2)c1 + chlorine (ClCl)	reverse of the chlorination of a saturated carbon	131
CC(C)CCc1cccc([N+](=O)[O-])c1 -> O=[N+]([O-])c1cccc(CCC2CC2)c1 + hydrogen ([H][H])	reverse of the opening of the three-membered ring with hydrogen	156
O=[N+]([O-])c1cccc(CCC2CC2)c1Cl + hydrogen chloride (Cl) -> O=[N+]([O-])c1cccc(CCC2CC2)c1 + chlorine (ClCl)	reverse of the chlorination of the aromatic ring	94
O=[N+]([O-])c1cccc(CCC(O)Cl)c1 + hydrogen chloride (Cl) -> O=[N+]([O-])c1cccc(CCCO)c1 + chlorine (ClCl)	reverse of the chlorination of a saturated carbon	144
C=CCc1cccc([N+](=O)[O-])c1 + water (O) -> O=[N+]([O-])c1cccc(CCCO)c1	reverse of the loss of water	-40
O=[N+]([O-])c1cccc(CCCO)c1Cl + hydrogen chloride (Cl) -> O=[N+]([O-])c1cccc(CCCO)c1 + chlorine (ClCl)	reverse of the chlorination of the aromatic ring	95
O=[N+]([O-])c1cccc(C(Cl)CCO)c1 + hydrogen chloride (Cl) -> O=[N+]([O-])c1cccc(CCCO)c1 + chlorine (ClCl)	reverse of the chlorination of a saturated carbon	123
CCc1cccc([N+](=O)[O-])c1 + fluoromethane (CF) -> O=[N+]([O-])c1cccc(CCF)c1 + methane (C)	reverse of the exchange of groups with methane	-23
CCF + Cc1cccc([N+](=O)[O-])c1 -> O=[N+]([O-])c1cccc(CCF)c1 + methane (C)	reverse of the exchange of groups with methane	-8
O=[N+]([O-])c1cc(CCF)cc([N+](=O)[O-])c1 + water (O) -> O=[N+]([O-])c1cccc(CCF)c1 + nitric acid (O[N+](=O)[O-])	reverse of the nitration of the aromatic ring with nitric acid	115
Nc1cccc(CCF)c1 + 2 water (O) -> O=[N+]([O-])c1cccc(CCF)c1 + 3 hydrogen ([H][H])	reverse of the reduction of the nitro group with hydrogen	459